Conformers (calculated, gas phase, atoms numbered as in the SMILES, hydrogens last, ±0.4 kJ/mol):

CC(=O)OC[C@@H](O)[C@H](O)S:

| conformer | shape | ΔE (kJ/mol) |
| --- | --- | --- |
| 1 | C1-C2-O4-C5 -173°; C2-O4-C5-C6 102°; O4-C5-C6-O7 168°; C5-C6-O7-H17 76°; C5-C6-C8-O9 65° | 0.0 |
| 2 | C1-C2-O4-C5 -179°; C2-O4-C5-C6 -82°; O4-C5-C6-O7 -179°; C5-C6-O7-H17 -171°; C5-C6-C8-O9 -67°; hydrogen bond O9-H···O7 2.22 Å | 3.1 |
| 3 | C1-C2-O4-C5 179°; C2-O4-C5-C6 178°; O4-C5-C6-O7 59°; C5-C6-O7-H17 -50°; C5-C6-C8-O9 -61° | 3.3 |
| 4 | C1-C2-O4-C5 -178°; C2-O4-C5-C6 -82°; O4-C5-C6-O7 -178°; C5-C6-O7-H17 -176°; C5-C6-C8-O9 -64°; hydrogen bond O9-H···O7 2.23 Å | 5.6 |
| 5 | C1-C2-O4-C5 -178°; C2-O4-C5-C6 -81°; O4-C5-C6-O7 174°; C5-C6-O7-H17 -79°; C5-C6-C8-O9 -66° | 7.0 |

O=S(=O)(N[C@@H]1CCCCO1)[C@@H]1Cc2nnsc2CS1:

| conformer | shape | ΔE (kJ/mol) |
| --- | --- | --- |
| 1 | O1-S2-N4-C5 149°; S2-N4-C5-C6 -91°; O1-S2-C11-C12 -171°; N4 on C5 equatorial | 0.0 |
| 2 | O1-S2-N4-C5 175°; S2-N4-C5-C6 -162°; O1-S2-C11-C12 60°; N4 on C5 equatorial | 4.0 |
| 3 | O1-S2-N4-C5 -171°; S2-N4-C5-C6 -153°; O1-S2-C11-C12 -38°; N4 on C5 equatorial | 6.2 |
| 4 | O1-S2-N4-C5 -142°; S2-N4-C5-C6 -152°; O1-S2-C11-C12 -47°; N4 on C5 equatorial | 11.9 |

O=S(=O)(N[C@@H]1CCCCO1)[C@H]1Cc2nnsc2CS1:

| conformer | shape | ΔE (kJ/mol) |
| --- | --- | --- |
| 1 | O1-S2-N4-C5 28°; S2-N4-C5-C6 -125°; O1-S2-C11-C12 -68°; N4 on C5 equatorial | 0.0 |
| 2 | O1-S2-N4-C5 1°; S2-N4-C5-C6 -95°; O1-S2-C11-C12 166°; N4 on C5 equatorial | 8.8 |
| 3 | O1-S2-N4-C5 43°; S2-N4-C5-C6 -165°; O1-S2-C11-C12 59° | 9.5 |
| 4 | O1-S2-N4-C5 -126°; S2-N4-C5-C6 -161°; O1-S2-C11-C12 -60°; N4 on C5 equatorial | 11.4 |
| 5 | O1-S2-N4-C5 172°; S2-N4-C5-C6 -166°; O1-S2-C11-C12 -74° | 15.6 |